Bond dissociation enthalpies, computed (gas phase, 298.15 K, from a machine-learned potential, ±0.6 kcal/mol)

C#Cc1cccc(C(=O)CC(C)C)c1:

bond	radicals formed	bond dissociation enthalpy (kcal/mol)
C-C	[C]#C + CC(C)CC(=O)c1c[c]ccc1	139.5
C-C	C#Cc1c[c]ccc1 + CC(C)C[C]=O	97.7
C-C	C#Cc1cccc([C]=O)c1 + [CH2]C(C)C	84.9
C-C	C#Cc1cccc(C([CH2])=O)c1 + C[CH]C	82.7
C-C	C#Cc1cccc(C(=O)C[CH]C)c1 + [CH3]	88.3
C-H	[C]#Cc1cccc(C(=O)CC(C)C)c1 + [H]	131.1
C-H	C#Cc1[c]ccc(C(=O)CC(C)C)c1 + [H]	114.1
C-H	C#Cc1c[c]cc(C(=O)CC(C)C)c1 + [H]	112.9
C-H	C#Cc1cc[c]c(C(=O)CC(C)C)c1 + [H]	112.2
C-H	C#Cc1cccc(C(=O)[CH]C(C)C)c1 + [H]	92.2
C-H	C#Cc1cccc(C(=O)C[C](C)C)c1 + [H]	96.7
C-H	C#Cc1cccc(C(=O)CC([CH2])C)c1 + [H]	101.9
C-H	C#Cc1[c]c(C(=O)CC(C)C)ccc1 + [H]	112.9

C#Cc1cccc(C(=O)CC(N)=O)c1:

bond	radicals formed	bond dissociation enthalpy (kcal/mol)
C-C	[C]#C + NC(=O)CC(=O)c1c[c]ccc1	139.4
C-C	C#Cc1c[c]ccc1 + NC(=O)C[C]=O	99.1
C-C	C#Cc1cccc([C]=O)c1 + [CH2]C(N)=O	81.7
C-C	C#Cc1cccc(C([CH2])=O)c1 + N[C]=O	82.2
C-N	C#Cc1cccc(C(=O)C[C]=O)c1 + [NH2]	101.3
C-H	[C]#Cc1cccc(C(=O)CC(N)=O)c1 + [H]	131.7
C-H	C#Cc1[c]ccc(C(=O)CC(N)=O)c1 + [H]	114.1
C-H	C#Cc1c[c]cc(C(=O)CC(N)=O)c1 + [H]	113.2
C-H	C#Cc1cc[c]c(C(=O)CC(N)=O)c1 + [H]	112.5
C-H	C#Cc1cccc(C(=O)[CH]C(N)=O)c1 + [H]	91.3
N-H	C#Cc1cccc(C(=O)CC([NH])=O)c1 + [H]	113.9
C-H	C#Cc1[c]c(C(=O)CC(N)=O)ccc1 + [H]	113.3

C#Cc1cccc(C(=O)CC2CC2)c1:

bond	radicals formed	bond dissociation enthalpy (kcal/mol)
C-C	[C]#C + O=C(CC1CC1)c1c[c]ccc1	139.5
C-C	C#Cc1c[c]ccc1 + O=[C]CC1CC1	97.7
C-C	C#Cc1cccc([C]=O)c1 + [CH2]C1CC1	81.4
C-C	C#Cc1cccc(C([CH2])=O)c1 + [CH]1CC1	92.8
C-H	[C]#Cc1cccc(C(=O)CC2CC2)c1 + [H]	131.1
C-H	C#Cc1[c]ccc(C(=O)CC2CC2)c1 + [H]	114.1
C-H	C#Cc1c[c]cc(C(=O)CC2CC2)c1 + [H]	112.9
C-H	C#Cc1cc[c]c(C(=O)CC2CC2)c1 + [H]	112.2
C-H	C#Cc1cccc(C(=O)[CH]C2CC2)c1 + [H]	87.7
C-H	C#Cc1cccc(C(=O)C[C]2CC2)c1 + [H]	106.3
C-H	C#Cc1cccc(C(=O)CC2[CH]C2)c1 + [H]	108.8
C-H	C#Cc1[c]c(C(=O)CC2CC2)ccc1 + [H]	113.0